Isomers of C13H15N6O2PS, computed (gas phase, 298.15 K, ±0.3 kcal/mol):

{"isomer": "COC(=O)[C@@](S)([P@](C)c1nnc(C#N)[nH]1)C(C)(CC#N)CC#N", "enthalpy_above_the_lowest_of_these_kcal_per_mol": 1.0}
{"isomer": "COC(=O)[C@@](S)([P@@](C)c1nnc(C#N)[nH]1)C(C)(CC#N)CC#N", "enthalpy_above_the_lowest_of_these_kcal_per_mol": 0.0}